## Calculated conformers (gas phase, atoms numbered as in the SMILES, hydrogens last, ±0.004 eV)

### N[C@@H]1CCC[C@@]23OCCC[C@@H]2C[C@H](O)[C@H]13

conformer	shape	energy above the lowest (eV)
1	H16-N1-C2-C3 -59°; C12-C13-O14-H35 -137°; N1 on C2 axial; O7 on C6 axial; C11 on C6 equatorial; C13 on C15 equatorial; C5 on C6 axial; C15 on C6 equatorial; C12 on C11 axial; hydrogen bond N1-H···O7 2.11 Å; hydrogen bond O14-H···N1 1.90 Å	0.000
2	H16-N1-C2-C3 -176°; C12-C13-O14-H35 -73°; hydrogen bond N1-H···O7 2.22 Å; hydrogen bond O14-H···O7 1.96 Å	0.195
3	H16-N1-C2-C3 60°; C12-C13-O14-H35 -144°; hydrogen bond N1-H···O7 2.12 Å; hydrogen bond O14-H···N1 1.91 Å	0.198
4	H16-N1-C2-C3 55°; C12-C13-O14-H35 -150°; hydrogen bond O14-H···N1 1.84 Å	0.241
5	H16-N1-C2-C3 176°; C12-C13-O14-H35 -70°; hydrogen bond O14-H···O7 2.01 Å	0.287

### N[C@@H]1CCC[C@@]23OCCC[C@H]2C[C@@H](O)[C@H]13

conformer	shape	energy above the lowest (eV)
1	H16-N1-C2-C3 -57°; C12-C13-O14-H35 -174°; N1 on C2 axial; O7 on C6 axial; C11 on C6 equatorial; C13 on C15 equatorial; C5 on C6 axial; C15 on C6 equatorial; C12 on C11 equatorial; hydrogen bond N1-H···O7 2.06 Å	0.000
2	H16-N1-C2-C3 -166°; C12-C13-O14-H35 -69°; N1 on C2 axial; O7 on C6 axial; C11 on C6 equatorial; C13 on C15 equatorial; C5 on C6 axial; C15 on C6 equatorial; C12 on C11 equatorial; hydrogen bond N1-H···O7 2.06 Å	0.034
3	H16-N1-C2-C3 -165°; C12-C13-O14-H35 60°; N1 on C2 axial; O7 on C6 axial; C11 on C6 equatorial; C13 on C15 equatorial; C5 on C6 axial; C15 on C6 equatorial; C12 on C11 equatorial; hydrogen bond N1-H···O7 2.05 Å	0.048
4	H16-N1-C2-C3 56°; C12-C13-O14-H35 -173°	0.098
5	H16-N1-C2-C3 69°; C12-C13-O14-H35 -68°	0.134

### C=C[C@@H](OC/C=C\c1cccs1)C(C)=O

conformer	shape	energy above the lowest (eV)
1	C1-C2-C3-O4 112°; C2-C3-O4-C5 -75°; C3-O4-C5-C6 -76°; O4-C5-C6-C7 118°; C6-C7-C8-C9 42°	0.000
2	C1-C2-C3-O4 131°; C2-C3-O4-C5 -171°; C3-O4-C5-C6 166°; O4-C5-C6-C7 97°; C6-C7-C8-C9 -29°	0.049
3	C1-C2-C3-O4 117°; C2-C3-O4-C5 -70°; C3-O4-C5-C6 -179°; O4-C5-C6-C7 154°; C6-C7-C8-C9 25°	0.053
4	C1-C2-C3-O4 -9°; C2-C3-O4-C5 -86°; C3-O4-C5-C6 -161°; O4-C5-C6-C7 49°; C6-C7-C8-C9 30°	0.063
5	C1-C2-C3-O4 142°; C2-C3-O4-C5 -169°; C3-O4-C5-C6 72°; O4-C5-C6-C7 -134°; C6-C7-C8-C9 -39°	0.067